## Computed bond strengths (isolated molecules, 298.15 K, from a machine-learned potential, ±2 kJ/mol)

### CC(C)(C)CC=CC(=O)O

{"bond": "C-H", "radicals_formed": "CC(C)(C)CC=[C]C(=O)O + [H]", "bond_dissociation_enthalpy_kj_per_mol": 471}
{"bond": "O-H", "radicals_formed": "CC(C)(C)CC=CC([O])=O + [H]", "bond_dissociation_enthalpy_kj_per_mol": 458}
{"bond": "C-O", "radicals_formed": "CC(C)(C)CC=C[C]=O + [OH]", "bond_dissociation_enthalpy_kj_per_mol": 454}
{"bond": "C-H", "radicals_formed": "CC(C)(C)C[C]=CC(=O)O + [H]", "bond_dissociation_enthalpy_kj_per_mol": 452}
{"bond": "C-C", "radicals_formed": "[CH]=CCC(C)(C)C + O=[C]O", "bond_dissociation_enthalpy_kj_per_mol": 443}
{"bond": "C-C", "radicals_formed": "[CH2]C(C)(C)C + [CH]=CC(=O)O", "bond_dissociation_enthalpy_kj_per_mol": 434}
{"bond": "C-H", "radicals_formed": "[CH2]C(C)(C)CC=CC(=O)O + [H]", "bond_dissociation_enthalpy_kj_per_mol": 428}
{"bond": "C-C", "radicals_formed": "[CH3] + C[C](C)CC=CC(=O)O", "bond_dissociation_enthalpy_kj_per_mol": 366}
{"bond": "C-H", "radicals_formed": "CC(C)(C)[CH]C=CC(=O)O + [H]", "bond_dissociation_enthalpy_kj_per_mol": 359}
{"bond": "C-C", "radicals_formed": "C[C](C)C + [CH2]C=CC(=O)O", "bond_dissociation_enthalpy_kj_per_mol": 296}

### O=[N+]([O-])c1cccc(NCC(F)(F)F)c1

{"bond": "C-F", "radicals_formed": "O=[N+]([O-])c1cccc(NC[C](F)F)c1 + [F]", "bond_dissociation_enthalpy_kj_per_mol": 531}
{"bond": "C-H", "radicals_formed": "O=[N+]([O-])c1[c]ccc(NCC(F)(F)F)c1 + [H]", "bond_dissociation_enthalpy_kj_per_mol": 488}
{"bond": "C-H", "radicals_formed": "O=[N+]([O-])c1[c]c(NCC(F)(F)F)ccc1 + [H]", "bond_dissociation_enthalpy_kj_per_mol": 481}
{"bond": "C-H", "radicals_formed": "O=[N+]([O-])c1c[c]cc(NCC(F)(F)F)c1 + [H]", "bond_dissociation_enthalpy_kj_per_mol": 475}
{"bond": "C-H", "radicals_formed": "O=[N+]([O-])c1cc[c]c(NCC(F)(F)F)c1 + [H]", "bond_dissociation_enthalpy_kj_per_mol": 472}
{"bond": "C-N", "radicals_formed": "O=[N+]([O-])c1c[c]ccc1 + [NH]CC(F)(F)F", "bond_dissociation_enthalpy_kj_per_mol": 426}
{"bond": "C-H", "radicals_formed": "O=[N+]([O-])c1cccc(N[CH]C(F)(F)F)c1 + [H]", "bond_dissociation_enthalpy_kj_per_mol": 382}
{"bond": "N-H", "radicals_formed": "O=[N+]([O-])c1cccc([N]CC(F)(F)F)c1 + [H]", "bond_dissociation_enthalpy_kj_per_mol": 376}
{"bond": "C-C", "radicals_formed": "[CH2]Nc1cccc([N+](=O)[O-])c1 + F[C](F)F", "bond_dissociation_enthalpy_kj_per_mol": 375}
{"bond": "C-N", "radicals_formed": "[NH]c1cccc([N+](=O)[O-])c1 + [CH2]C(F)(F)F", "bond_dissociation_enthalpy_kj_per_mol": 316}
{"bond": "C-N", "radicals_formed": "O=[N+][O-] + FC(F)(F)CNc1c[c]ccc1", "bond_dissociation_enthalpy_kj_per_mol": 309}

### CN(C)c1ncccc1N

{"bond": "C-H", "radicals_formed": "CN(C)c1nc[c]cc1N + [H]", "bond_dissociation_enthalpy_kj_per_mol": 475}
{"bond": "C-H", "radicals_formed": "CN(C)c1ncc[c]c1N + [H]", "bond_dissociation_enthalpy_kj_per_mol": 471}
{"bond": "C-H", "radicals_formed": "CN(C)c1n[c]ccc1N + [H]", "bond_dissociation_enthalpy_kj_per_mol": 453}
{"bond": "C-N", "radicals_formed": "CN(C)c1[c]cccn1 + [NH2]", "bond_dissociation_enthalpy_kj_per_mol": 424}
{"bond": "C-N", "radicals_formed": "C[N]C + Nc1[c]nccc1", "bond_dissociation_enthalpy_kj_per_mol": 394}
{"bond": "C-H", "radicals_formed": "[CH2]N(C)c1ncccc1N + [H]", "bond_dissociation_enthalpy_kj_per_mol": 390}
{"bond": "N-H", "radicals_formed": "CN(C)c1ncccc1[NH] + [H]", "bond_dissociation_enthalpy_kj_per_mol": 375}
{"bond": "C-N", "radicals_formed": "[CH3] + C[N]c1ncccc1N", "bond_dissociation_enthalpy_kj_per_mol": 276}